Calculated positions (pm), a relaxed molecule. Atoms in the order of the SMILES, hydrogens last

C1: at (-204.3, -54.9, -334.1)
C2: at (-142.9, 55.9, -252.0)
O3: at (-144.8, 172.1, -288.1)
N4: at (-83.4, 12.3, -136.5)
C5: at (-12.7, 87.1, -41.6)
C6: at (5.7, 225.2, -50.8)
C7: at (77.8, 288.5, 49.1)
C8: at (128.9, 213.9, 154.4)
N9: at (111.7, 82.2, 164.1)
C10: at (42.5, 19.0, 68.6)
P11: at (22.2, -163.8, 87.3)
C12: at (-39.1, -168.1, 259.8)
C13: at (197.5, -208.8, 115.5)
H14: at (-239.8, -137.4, -272.7)
H15: at (-129.2, -93.1, -403.1)
H16: at (-286.3, -13.7, -391.9)
H17: at (-88.4, -86.5, -116.6)
H18: at (-35.7, 279.3, -134.2)
H19: at (93.9, 395.2, 45.2)
H20: at (185.5, 260.8, 233.8)
H21: at (-37.8, -271.2, 295.0)
H22: at (-141.8, -132.0, 263.3)
H23: at (23.5, -106.1, 323.8)
H24: at (241.6, -143.7, 190.8)
H25: at (253.2, -199.7, 22.4)
H26: at (202.4, -312.5, 148.4)

Bonds of each atom but hydrogen, with their lengths:
C1: C2 151.0, H14 108.8, H15 108.9, H16 108.5
C2: C1 151.0, O3 121.7, N4 137.0
O3: C2 121.7
N4: C2 137.0, C5 140.0, H17 100.9
C5: N4 140.0, C6 139.6, C10 140.8
C6: C5 139.6, C7 138.5, H18 107.7
C7: C6 138.5, C8 138.8, H19 108.0
C8: C7 138.8, N9 133.2, H20 108.2
N9: C8 133.2, C10 133.8
C10: C5 140.8, N9 133.8, P11 184.9
P11: C10 184.9, C12 183.1, C13 183.2
C12: P11 183.1, H21 109.0, H22 108.9, H23 108.9
C13: P11 183.2, H24 108.9, H25 108.9, H26 108.9

Double bond: C2=O3
Aromatic bonds: C5:C6, C5:C10, C6:C7, C7:C8, C8:N9, N9:C10

SMILES: CC(=O)Nc1cccnc1P(C)C